**Proton affinities of O=C(O)Nc1ncsn1, calculated (gas phase, 298.15 K, from a machine-learned potential, ±2 kJ/mol)**

ion formed	atom	proton affinity (kJ/mol)
O=C(O)Nc1nsc[nH+]1	N	892
O=C(O)Nc1ncs[nH+]1	N	886
OC(=[OH+])Nc1ncsn1	O	868